**Conformers, computed (isolated molecules, atoms numbered as in the SMILES, hydrogens last, ±0.1 kcal/mol)**

**BrCCc1cccs1**

conformer: shape, relative energy (kcal/mol)
1: Br1-C2-C3-C4 179°; C2-C3-C4-C5 -92°, 0.00
2: Br1-C2-C3-C4 67°; C2-C3-C4-C5 -96°, 0.48

**BrCCc1ccncc1**

1: Br1-C2-C3-C4 180°; C2-C3-C4-C5 -89°, 0.00
2: Br1-C2-C3-C4 68°; C2-C3-C4-C5 -100°, 0.31

**C#CCCC#CC**

1: C2-C3-C4-C5 -180°, 0.00
2: C2-C3-C4-C5 64°, 0.75

**C#CCCC#N**

1: C2-C3-C4-C5 180°, 0.00
2: C2-C3-C4-C5 -64°, 0.67